Enthalpies of homolysis (computed, isolated molecules, 298.15 K, machine-learned potential, ±2 kJ/mol)

CC(C)(Cc1ccccc1)C(F)(F)F:

| bond | radicals formed | enthalpy of homolysis (kJ/mol) |
| --- | --- | --- |
| C-C | [CH3] + C[C](Cc1ccccc1)C(F)(F)F | 373.8 |
| C-C | C[C](C)C(F)(F)F + [CH2]c1ccccc1 | 319.3 |
| C-C | [CH2]C(C)(C)C(F)(F)F + [c]1ccccc1 | 433.1 |
| C-C | C[C](C)Cc1ccccc1 + F[C](F)F | 411.2 |
| C-F | CC(C)(Cc1ccccc1)[C](F)F + [F] | 533.6 |
| C-H | [CH2]C(C)(Cc1ccccc1)C(F)(F)F + [H] | 431.0 |
| C-H | CC(C)([CH]c1ccccc1)C(F)(F)F + [H] | 385.2 |
| C-H | CC(C)(Cc1[c]cccc1)C(F)(F)F + [H] | 470.4 |
| C-H | CC(C)(Cc1c[c]ccc1)C(F)(F)F + [H] | 471.2 |
| C-H | CC(C)(Cc1cc[c]cc1)C(F)(F)F + [H] | 472.7 |

CCC1CCCCC1O:

| bond | radicals formed | enthalpy of homolysis (kJ/mol) |
| --- | --- | --- |
| C-C | [CH3] + [CH2]C1CCCCC1O | 372.3 |
| C-C | [CH2]C + OC1[CH]CCCC1 | 368.4 |
| C-O | CCC1[CH]CCCC1 + [OH] | 400.1 |
| C-H | [CH2]CC1CCCCC1O + [H] | 422.9 |
| C-H | C[CH]C1CCCCC1O + [H] | 414.2 |
| C-H | CC[C]1CCCCC1O + [H] | 410.6 |
| C-H | CCC1[CH]CCCC1O + [H] | 413.3 |
| C-H | CCC1C[CH]CCC1O + [H] | 415.5 |
| C-H | CCC1CC[CH]CC1O + [H] | 414.9 |
| C-H | CCC1CCC[CH]C1O + [H] | 418.1 |
| C-H | CCC1CCCC[C]1O + [H] | 394.7 |
| O-H | CCC1CCCCC1[O] + [H] | 440.1 |

NNC1CCC(N)CC1:

| bond | radicals formed | enthalpy of homolysis (kJ/mol) |
| --- | --- | --- |
| N-N | [NH2] + [NH]C1CCC(N)CC1 | 273.2 |
| C-N | [NH]N + NC1CC[CH]CC1 | 284.6 |
| C-N | NNC1CC[CH]CC1 + [NH2] | 363.6 |
| N-H | [NH]NC1CCC(N)CC1 + [H] | 341.6 |
| N-H | N[N]C1CCC(N)CC1 + [H] | 333.8 |
| C-H | NN[C]1CCC(N)CC1 + [H] | 384.8 |
| C-H | NNC1[CH]CC(N)CC1 + [H] | 418.0 |
| C-H | NNC1C[CH]C(N)CC1 + [H] | 418.5 |
| C-H | NNC1CC[C](N)CC1 + [H] | 381.9 |
| N-H | [NH]C1CCC(NN)CC1 + [H] | 421.5 |